## Effects of one substituent (computed, isolated molecules, 298.15 K, ±0.6 kcal/mol)

### Bond dissociation enthalpy

| substituent | molecule | product | bond dissociation enthalpy (kcal/mol) |
| --- | --- | --- | --- |
| amino | N#Cc1ccc2ccc(N)nc2c1 | N#Cc1c[c]c2ccc(N)nc2c1 + [H] | 113.2 |
| tert-butyl | CC(C)(C)c1ccc2ccc(C#N)cc2n1 | CC(C)(C)c1ccc2[c]cc(C#N)cc2n1 + [H] | 113.3 |
| phenyl | N#Cc1ccc2ccc(-c3ccccc3)nc2c1 | N#Cc1c[c]c2ccc(-c3ccccc3)nc2c1 + [H] | 113.4 |
| vinyl | C=Cc1ccc2ccc(C#N)cc2n1 | C=Cc1ccc2[c]cc(C#N)cc2n1 + [H] | 113.4 |
| H | N#Cc1ccc2cccnc2c1 | N#Cc1c[c]c2cccnc2c1 + [H] | 113.5 |
| ethynyl | C#Cc1ccc2ccc(C#N)cc2n1 | C#Cc1ccc2[c]cc(C#N)cc2n1 + [H] | 113.6 |
| formyl | N#Cc1ccc2ccc(C=O)nc2c1 | N#Cc1c[c]c2ccc(C=O)nc2c1 + [H] | 113.7 |
| carboxy | N#Cc1ccc2ccc(C(=O)O)nc2c1 | N#Cc1c[c]c2ccc(C(=O)O)nc2c1 + [H] | 114.0 |

| substituent | molecule | product | bond dissociation enthalpy (kcal/mol) |
| --- | --- | --- | --- |
| methylthio | CSC(O)NC(=O)c1ccccc1 | CSC(O)[N]C(=O)c1ccccc1 + [H] | 104.4 |
| mercapto | O=C(NC(O)S)c1ccccc1 | O=C([N]C(O)S)c1ccccc1 + [H] | 104.9 |
| methoxycarbonyl | COC(=O)C(O)NC(=O)c1ccccc1 | COC(=O)C(O)[N]C(=O)c1ccccc1 + [H] | 106.3 |
| tert-butyl | CC(C)(C)C(O)NC(=O)c1ccccc1 | CC(C)(C)C(O)[N]C(=O)c1ccccc1 + [H] | 106.7 |
| H | O=C(NCO)c1ccccc1 | O=C([N]CO)c1ccccc1 + [H] | 107.4 |
| vinyl | C=CC(O)NC(=O)c1ccccc1 | C=CC(O)[N]C(=O)c1ccccc1 + [H] | 108.3 |
| fluoro | O=C(NC(O)F)c1ccccc1 | O=C([N]C(O)F)c1ccccc1 + [H] | 109.8 |
| amino | NC(O)NC(=O)c1ccccc1 | NC(O)[N]C(=O)c1ccccc1 + [H] | 109.9 |

### Deprotonation enthalpy

| substituent | molecule | product | deprotonation enthalpy (kcal/mol) |
| --- | --- | --- | --- |
| formyl | CC(=O)NC(N)C(=O)NCC=O | CC(=O)N[C-](N)C(=O)NCC=O | 361.1 |
| amino | CC(=O)NC(N)C(=O)NCN | CC(=O)N[C-](N)C(=O)NCN | 366.2 |
| dimethylamino | CC(=O)NC(N)C(=O)NCN(C)C | CC(=O)N[C-](N)C(=O)NCN(C)C | 366.5 |
| silyl | CC(=O)NC(N)C(=O)NC[SiH3] | CC(=O)N[C-](N)C(=O)NC[SiH3] | 366.9 |
| benzyl | CC(=O)NC(N)C(=O)NCCc1ccccc1 | CC(=O)N[C-](N)C(=O)NCCc1ccccc1 | 367.0 |
| tert-butyl | CC(=O)NC(N)C(=O)NCC(C)(C)C | CC(=O)N[C-](N)C(=O)NCC(C)(C)C | 368.3 |
| cyclopropyl | CC(=O)NC(N)C(=O)NCC1CC1 | CC(=O)N[C-](N)C(=O)NCC1CC1 | 368.4 |
| isopropyl | CC(=O)NC(N)C(=O)NCC(C)C | CC(=O)N[C-](N)C(=O)NCC(C)C | 368.7 |